# Proton affinities of FC(F)(F)C1COCO1, calculated (isolated molecules, 298.15 K, machine-learned potential, ±0.5 kcal/mol)

ion formed: atom; proton affinity (kcal/mol)
FC(F)(F)C1C[OH+]CO1: O; 178.7
FC(F)(F)C1COC[OH+]1: O; 176.8